Calculated bond lengths and angles (isolated molecules, atoms numbered as in the SMILES, hydrogens last)

CC(=O)/C=C/C=N\CCO:

bond: length (Å)
C1-C2: 1.507
C2=O3: 1.215
C2-C4: 1.482
C4=C5: 1.342
C5-C6: 1.463
C6=N7: 1.275
N7-C8: 1.459
C8-C9: 1.516
C9-O10: 1.410

angle: value (degrees)
C1-C2-O3: 121.7
C1-C2-C4: 119.2
O3-C2-C4: 119.2
C2-C4-C5: 124.7
C4-C5-C6: 121.0
C5-C6-N7: 127.6
C6-N7-C8: 120.0
N7-C8-C9: 107.6
C8-C9-O10: 110.8

CC(=O)/C=C\C=N/F:

bond: length (Å)
C1-C2: 1.505
C2=O3: 1.215
C2-C4: 1.491
C4=C5: 1.345
C5-C6: 1.455
C6=N7: 1.281
N7-F8: 1.412

angle: value (degrees)
C1-C2-O3: 121.9
C1-C2-C4: 115.2
O3-C2-C4: 122.9
C2-C4-C5: 126.6
C4-C5-C6: 124.9
C5-C6-N7: 126.3
C6-N7-F8: 110.2

CC(=O)/C=C\C=N\F:

bond: length (Å)
C1-C2: 1.505
C2=O3: 1.215
C2-C4: 1.489
C4=C5: 1.344
C5-C6: 1.454
C6=N7: 1.280
N7-F8: 1.401

angle: value (degrees)
C1-C2-O3: 121.8
C1-C2-C4: 115.3
O3-C2-C4: 122.9
C2-C4-C5: 126.2
C4-C5-C6: 126.1
C5-C6-N7: 115.1
C6-N7-F8: 108.6

CC(=O)/C=C/C=N/N(C)C:

bond: length (Å)
C1-C2: 1.509
C2=O3: 1.219
C2-C4: 1.473
C4=C5: 1.345
C5-C6: 1.443
C6=N7: 1.293
N7-N8: 1.347
N8-C9: 1.446
N8-C10: 1.450

angle: value (degrees)
C1-C2-O3: 121.0
C1-C2-C4: 119.2
O3-C2-C4: 119.8
C2-C4-C5: 124.4
C4-C5-C6: 123.3
C5-C6-N7: 118.0
C6-N7-N8: 120.3
N7-N8-C9: 119.5
N7-N8-C10: 112.1
C9-N8-C10: 115.9

CC(=O)/C=C/C=N/[N+](=O)[O-]:

bond: length (Å)
C1-C2: 1.505
C2=O3: 1.214
C2-C4: 1.486
C4=C5: 1.341
C5-C6: 1.449
C6=N7: 1.281
N7-N8: 1.453
N8=O9: 1.216
N8-O10: 1.207

angle: value (degrees)
C1-C2-O3: 122.1
C1-C2-C4: 119.1
O3-C2-C4: 118.8
C2-C4-C5: 124.4
C4-C5-C6: 121.0
C5-C6-N7: 118.8
C6-N7-N8: 111.6
N7-N8-O9: 118.6
N7-N8-O10: 113.9
O9-N8-O10: 127.5

CC(=O)/C=C\C=N\[N+](=O)[O-]:

bond: length (Å)
C1-C2: 1.503
C2=O3: 1.214
C2-C4: 1.492
C4=C5: 1.344
C5-C6: 1.455
C6=N7: 1.282
N7-N8: 1.441
N8=O9: 1.209
N8-O10: 1.213

angle: value (degrees)
C1-C2-O3: 122.0
C1-C2-C4: 115.3
O3-C2-C4: 122.7
C2-C4-C5: 126.4
C4-C5-C6: 125.9
C5-C6-N7: 116.5
C6-N7-N8: 111.5
N7-N8-O9: 114.7
N7-N8-O10: 117.3
O9-N8-O10: 127.9